Geometry, computed (gas phase, Å, at the energy minimum):

NS(=O)(=O)c1cccnc1/N=C\c1ccccc1, C12H11N3O2S:

Rotational constants (GHz): 0.685, 0.281, 0.249

29
NS(=O)(=O)c1cccnc1/N=C\c1ccccc1 C12H11N3O2S
O 3.455 -2.360 -0.854
H 3.692 -0.427 -2.555
H -3.081 3.108 2.624
H -1.448 3.550 0.822
C 0.637 -2.530 -1.493
C -1.466 2.586 1.314
C -2.385 1.106 2.971
C -2.381 2.339 2.329
S 2.810 -1.107 -0.642
N -0.978 -0.254 -1.646
N 3.519 -0.033 -1.640
C 1.143 -1.276 -1.197
N 0.821 1.130 -1.087
H -2.493 -1.507 -2.221
C -1.452 -1.471 -1.928
O 2.752 -0.502 0.647
C -0.698 -2.633 -1.866
H -3.088 0.915 3.770
H 1.286 -3.392 -1.427
H -1.454 -0.824 3.118
C 0.372 1.900 -0.174
C -0.573 0.358 1.568
H 0.750 2.919 -0.189
C -1.471 0.123 2.599
C -0.578 1.589 0.908
H -1.140 -3.588 -2.107
H 2.993 0.835 -1.673
C 0.297 -0.159 -1.275
H 0.159 -0.392 1.303

NS(=O)(=O)c1ccnc(B(O)O)c1, C5H7BN2O4S:

Rotational constants (GHz): 1.481, 0.408, 0.342

20
NS(=O)(=O)c1ccnc(B(O)O)c1 C5H7BN2O4S
C 0.126 -0.335 0.494
H 1.681 -2.683 -1.993
O 0.556 2.425 3.083
H 0.043 2.978 2.481
O -0.344 -3.049 -0.607
C -1.179 1.789 -0.608
H 1.722 0.487 4.017
B 0.693 1.195 2.536
H -1.644 0.490 -2.272
C -1.149 0.592 -1.318
O -1.408 -1.997 -2.613
S -0.406 -2.027 -1.598
H 0.968 -1.960 -3.346
H -1.696 2.649 -1.013
N 1.054 -1.973 -2.340
N -0.598 1.952 0.579
C 0.049 0.902 1.130
C -0.477 -0.477 -0.748
O 1.376 0.206 3.167
H 0.634 -1.162 0.968

NS(=O)(=O)c1ccnc(F)c1C#Cc1nnns1, C8H4FN5O2S2:

Rotational constants (GHz): 0.595, 0.227, 0.171

22
NS(=O)(=O)c1ccnc(F)c1C#Cc1nnns1 C8H4FN5O2S2
F -3.047 1.452 -1.008
H -0.458 4.775 -0.193
N 0.351 -3.444 -0.201
C -1.884 1.921 -0.579
N -1.736 3.218 -0.596
C -0.563 3.700 -0.171
H 1.414 3.319 0.612
C -1.151 -0.405 -0.201
S -2.013 -4.270 -0.242
C -0.894 -2.996 -0.221
N 1.923 -0.539 -0.271
C 0.479 2.897 0.275
H 1.617 -1.497 -0.135
C 0.291 1.524 0.283
O 2.708 1.330 1.128
H 2.860 -0.424 -0.625
S 1.580 0.480 0.939
N -0.755 -5.380 -0.225
N 0.380 -4.792 -0.205
C -0.928 0.993 -0.155
O 0.986 -0.248 2.009
C -1.160 -1.613 -0.218